# Vibrations of Cc1cccc2ccc(Cc3ccccc3)cc12, C18H16, computed (gas phase, harmonic)

Vibrational wavenumbers, cm⁻¹: 16, 30, 49, 90, 154, 165, 190, 212, 244, 290, 323, 328, 410, 418, 430, 455, 499, 509, 521, 546, 549, 612, 628, 642, 706, 712, 728, 763, 780, 787, 834, 841, 860, 875, 890, 914, 921, 944, 956, 978, 987, 987, 998, 1005, 1019, 1050, 1062, 1082, 1091, 1099, 1163, 1171, 1172, 1196, 1198, 1205, 1232, 1237, 1267, 1296, 1326, 1334, 1362, 1375, 1412, 1415, 1420, 1477, 1482, 1488, 1492, 1493, 1512, 1534, 1545, 1631, 1633, 1647, 1655, 1677, 3027, 3033, 3065, 3094, 3127, 3164, 3170, 3170, 3170, 3177, 3183, 3185, 3193, 3198, 3199, 3207
Zero-point energy: 745.2 kJ/mol
Entropy at 298.15 K (vibrations below 60 cm^-1 counted as 60): 501.2 J/(mol K)
Rotational constants (GHz): 0.842, 0.257, 0.212